**Reaction energies (calculated, isolated molecules, 298.15 K, from a machine-learned potential, ±3 kJ/mol)**

reaction: heat of reaction (kJ/mol), ΔG (kJ/mol)
CO + O=C(O)C1CC(=O)N(c2ccccc2)C1 → COC(=O)C1CC(=O)N(c2ccccc2)C1 + O: -22, -17
CC#CC(C)O + CC#N → CC#CC(C)(O)C#N + C: 7, 13
NC(Cl)C(CS)CCO + Cl → NCC(CS)CCO + ClCl: 137, 135